## Calculated electron affinities of radicals (gas phase, 298.15 K, machine-learned potential, ±0.6 kcal/mol)

radical: anion, electron affinity (kcal/mol)
[CH2]C(=O)Nc1cnccc1C(C)(C)C: [CH2-]C(=O)Nc1cnccc1C(C)(C)C, 47.2
[CH2]C(=O)Nc1cnccc1CN: [CH2-]C(=O)Nc1cnccc1CN, 47.7
[CH2]C(=O)Nc1cnccc1C(C)=O: [CH2-]C(=O)Nc1cnccc1C(C)=O, 51.0
[CH2]C(=O)Nc1cnccc1C(=O)O: [CH2-]C(=O)Nc1cnccc1C(=O)O, 51.8
[CH2]C(=O)Nc1cnccc1C=O: [CH2-]C(=O)Nc1cnccc1C=O, 53.4
[CH2]C(=O)Nc1cnccc1C(N)=O: [CH2-]C(=O)Nc1cnccc1C(N)=O, 55.7
[CH2]C(=O)Nc1cnccc1CO: [CH2-]C(=O)Nc1cnccc1CO, 56.0
[CH2]C(=O)Nc1cnccc1C#N: [CH2-]C(=O)Nc1cnccc1C#N, 56.7
CC(=O)[N]c1cnccc1C(C)(C)C: CC(=O)[N-]c1cnccc1C(C)(C)C, 66.2
[CH2]C(=O)c1ccncc1NC(C)=O: [CH2-]C(=O)c1ccncc1NC(C)=O, 67.9
CC(=O)[N]c1cnccc1CN: CC(=O)[N-]c1cnccc1CN, 69.8
CC(=O)[N]c1cnccc1C(=O)O: CC(=O)[N-]c1cnccc1C(=O)O, 71.5
CC(=O)[N]c1cnccc1C(C)=O: CC(=O)[N-]c1cnccc1C(C)=O, 74.5
CC(=O)[N]c1cnccc1CO: CC(=O)[N-]c1cnccc1CO, 75.3
CC(=O)[N]c1cnccc1C=O: CC(=O)[N-]c1cnccc1C=O, 76.0
CC(=O)[N]c1cnccc1C#N: CC(=O)[N-]c1cnccc1C#N, 78.9
CC(=O)[N]c1cnccc1C(N)=O: CC(=O)[N-]c1cnccc1C(N)=O, 79.0
CC(=O)Nc1cnccc1C([NH])=O: CC(=O)Nc1cnccc1C([NH-])=O, 91.2
CC(=O)Nc1cnccc1C([O])=O: CC(=O)Nc1cnccc1C(=O)[O-], 104.9